Tautomers, calculated (isolated molecules, 298.15 K, from a machine-learned potential, ±0.5 kcal/mol)

tautomer A: tautomer B, ΔH (A to B) (kcal/mol), ΔG (A to B) (kcal/mol)
O=C1C=CCC(C=NO)=C1: ON=Cc1cccc(O)c1, -14.8, -14.7
O=NC=C1CC=CC(=O)C1: ON=Cc1cccc(O)c1, -35.5, -35.3
O=C1CC=CC(=C=NO)C1: ON=Cc1cccc(O)c1, -42.6, -41.6
O=C1C=CC=C(C=NO)C1: ON=Cc1cccc(O)c1, -15.8, -15.3